## Conformers (calculated, isolated molecules, atoms numbered as in the SMILES, hydrogens last, machine-learned potential, ±0.004 eV)

### NCN(C=O)Cc1ccc(N)cc1

conformer	shape	relative energy (eV)
1	H14-N1-C2-N3 -57°; N1-C2-N3-C4 -73°; C2-N3-C4-O5 -2°; C2-N3-C6-C7 -61°; N3-C6-C7-C8 -65°	0.000
2	H14-N1-C2-N3 -165°; N1-C2-N3-C4 -121°; C2-N3-C4-O5 -173°; C2-N3-C6-C7 73°; N3-C6-C7-C8 71°	0.034
3	H14-N1-C2-N3 -61°; N1-C2-N3-C4 75°; C2-N3-C4-O5 2°; C2-N3-C6-C7 -66°; N3-C6-C7-C8 -50°	0.034
4	H14-N1-C2-N3 174°; N1-C2-N3-C4 -74°; C2-N3-C4-O5 169°; C2-N3-C6-C7 -64°; N3-C6-C7-C8 -67°	0.080

### C=CCc1cccc(CC)c1

conformer	shape	relative energy (eV)
1	C1-C2-C3-C4 0°; C2-C3-C4-C5 -90°; C7-C8-C9-C10 89°	0.000
2	C1-C2-C3-C4 0°; C2-C3-C4-C5 -90°; C7-C8-C9-C10 -91°	0.002
3	C1-C2-C3-C4 -120°; C2-C3-C4-C5 -124°; C7-C8-C9-C10 -95°	0.006
4	C1-C2-C3-C4 -121°; C2-C3-C4-C5 -101°; C7-C8-C9-C10 -90°	0.010
5	C1-C2-C3-C4 120°; C2-C3-C4-C5 -78°; C7-C8-C9-C10 91°	0.012

### COC[C@H](c1cccc(O)c1)c1nnsn1

conformer	shape	relative energy (eV)
1	C1-O2-C3-C4 -176°; O2-C3-C4-C5 -176°; C3-C4-C5-C6 -66°; C8-C9-O10-H26 -1°; C3-C4-C12-N13 45°	0.000
2	C1-O2-C3-C4 -175°; O2-C3-C4-C5 -176°; C3-C4-C5-C6 -66°; C8-C9-O10-H26 -180°; C3-C4-C12-N13 45°	0.003
3	C1-O2-C3-C4 176°; O2-C3-C4-C5 -65°; C3-C4-C5-C6 113°; C8-C9-O10-H26 179°; C3-C4-C12-N13 46°	0.038
4	C1-O2-C3-C4 69°; O2-C3-C4-C5 178°; C3-C4-C5-C6 -69°; C8-C9-O10-H26 0°; C3-C4-C12-N13 -124°	0.044
5	C1-O2-C3-C4 177°; O2-C3-C4-C5 -64°; C3-C4-C5-C6 -70°; C8-C9-O10-H26 0°; C3-C4-C12-N13 -147°	0.050